Computed forces (±0.9 kJ/mol/Å), one bond to hydrogen stretched or pressed. Atoms in the order of the SMILES, hydrogens last

| molecule | bond | relaxed length (Å) | length (Å) | force on H, away from its neighbour (kJ/mol/Å) | energy above the relaxed shape (kJ/mol) |
| --- | --- | --- | --- | --- | --- |
| C/C(=C\OC(F)(F)F)C1CC1 | C3–H15 | 1.078 | 1.186 | -273.3 | 16.2 |
| C=C(C)C[C@H](Cl)CCO | C1–H11 | 1.082 | 1.191 | -269.5 | 16.3 |
| COC(=O)/C=C(\CCl)C1CC1 | C7–H16 | 1.081 | 1.188 | -269.8 | 16.1 |
| C[Si](C)(C)[C@H]1C=C(OC(F)(F)F)C1 | C5–H23 | 1.094 | 1.203 | -244.5 | 15.0 |